Calculated enthalpies of isomers (isolated molecules, 298.15 K):

**C6H9ClO2 (±0.19 kcal/mol)**

| isomer | enthalpy above the lowest of these (kcal/mol) |
| --- | --- |
| CC(=O)/C=C/OCCCl | 0.0 |
| CC(=O)/C=C\OCCCl | 3.1 |

**C13H24 (±0.2 kcal/mol)**

| isomer | enthalpy above the lowest of these (kcal/mol) |
| --- | --- |
| CC(C)(C)[C@H]1CCCC[C@@H]1C1CC1 | 0.0 |
| CC(C)(C)[C@H]1CCCC[C@H]1C1CC1 | 2.7 |

**C8H17NOSi (±0.2 kcal/mol)**

| isomer | enthalpy above the lowest of these (kcal/mol) |
| --- | --- |
| CC(=O)C[C@H]1C[N@]1[Si](C)(C)C | 0.0 |
| CC(=O)C[C@H]1C[N@@]1[Si](C)(C)C | 0.4 |

**C9H11BClFO2 (±0.6 kcal/mol)**

| isomer | enthalpy above the lowest of these (kcal/mol) |
| --- | --- |
| OB(O)[C@H](Cl)CCc1ccc(F)cc1 | 0.0 |
| OB(O)CC[C@H](Cl)c1ccc(F)cc1 | 1.4 |

**C7H11F3N2O3 (±0.2 kcal/mol)**

| isomer | enthalpy above the lowest of these (kcal/mol) |
| --- | --- |
| COC(=O)N1C[C@](N)(OC)[C@H]1C(F)(F)F | 0.0 |
| COC(=O)N1C[C@](N)(OC)[C@@H]1C(F)(F)F | 1.9 |

**C7H14O3 (±0.5 kcal/mol)**

| isomer | enthalpy above the lowest of these (kcal/mol) |
| --- | --- |
| CC(C)[C@H](O)CCC(=O)O | 0.0 |
| CCC(O)(O)CCC(C)=O | 6.4 |
| CC(=O)OC(C)(C)CCO | 8.3 |
| CC(=O)C(O)(O)CC(C)C | 10.4 |
| CO[C@H](C)CCOC(C)=O | 19.3 |
| C[C@H](O)CC(=O)CCCO | 19.5 |
| CC(C)[C@H](O)C(=O)CCO | 20.3 |
| CO[C@H](O)C(=O)CC(C)C | 24.9 |
| OC(O)[C@H](O)CC1CCC1 | 33.2 |
| C=CCCC(O)(O)COC | 38.8 |
| COCC[C@H](C=O)CCO | 40.5 |
| C=CCOCOCCCO | 53.6 |

**C7H10F2S (±0.2 kcal/mol)**

| isomer | enthalpy above the lowest of these (kcal/mol) |
| --- | --- |
| FC(F)[C@H]1C=CCC[C@@H]1S | 0.0 |
| FC(F)[C@H]1C=CCC[C@H]1S | 0.2 |

**C12H15NO3 (±0.3 kcal/mol)**

| isomer | enthalpy above the lowest of these (kcal/mol) |
| --- | --- |
| COC[C@H]1C(=O)OC[C@@H]1c1ccc(N)cc1 | 0.0 |
| COC[C@H]1C(=O)OC[C@H]1c1ccc(N)cc1 | 0.2 |